Calculated geometry (isolated molecules, Å, at the energy minimum):

CNC(=O)[C@@H](CCl)S(C)(=O)=O, C5H10ClNO3S:

21
C5H10ClNO3S
C -1.943 -1.596 -1.838
N -0.818 -0.711 -1.610
C -0.751 0.020 -0.483
O -1.648 0.082 0.342
C 0.550 0.788 -0.276
C 0.308 2.139 0.363
Cl -0.469 3.223 -0.818
S 1.689 -0.214 0.693
C 0.881 -0.474 2.238
O 2.861 0.578 0.920
O 1.790 -1.473 0.013
H -2.865 -1.049 -1.669
H -1.911 -1.943 -2.866
H -1.919 -2.451 -1.164
H 0.037 -0.873 -2.113
H 1.102 0.907 -1.211
H 1.244 2.597 0.665
H -0.374 2.045 1.202
H -0.097 -0.913 2.065
H 1.530 -1.155 2.784
H 0.802 0.474 2.762

Rotational constants (GHz): 0.894, 0.749, 0.494

N#CCC(O)(O)Cc1ccccc1, C10H11NO2:

24
C10H11NO2
N 1.820 2.284 -3.984
C 1.973 1.951 -2.888
C 2.094 1.547 -1.489
C 0.825 0.828 -1.017
O 0.781 -0.371 -1.738
O -0.315 1.608 -1.259
C 0.884 0.596 0.495
C -0.217 -0.308 0.976
C 0.012 -1.674 1.136
C -1.010 -2.524 1.550
C -2.276 -2.013 1.805
C -2.516 -0.651 1.644
C -1.494 0.195 1.232
H 2.952 0.888 -1.377
H 2.247 2.438 -0.882
H 0.046 -0.889 -1.392
H -0.414 1.691 -2.214
H 0.823 1.568 0.984
H 1.853 0.155 0.729
H 1.000 -2.073 0.944
H -0.814 -3.579 1.676
H -3.071 -2.669 2.130
H -3.500 -0.249 1.840
H -1.684 1.250 1.097

Rotational constants (GHz): 2.335, 0.404, 0.386

CN(C)/C=N/OC(=O)CC(=O)O, C6H10N2O4:

22
C6H10N2O4
C -0.960 1.649 3.242
N -1.264 1.332 1.862
C -1.737 2.424 1.033
C -0.582 0.330 1.265
N -0.464 0.277 -0.018
O 0.182 -0.975 -0.307
C 0.594 -1.054 -1.575
O 0.497 -0.176 -2.398
C 1.176 -2.419 -1.840
C 2.245 -2.494 -2.927
O 3.041 -3.390 -2.939
O 2.212 -1.556 -3.871
H -1.850 2.050 3.724
H -0.658 0.746 3.767
H -0.157 2.387 3.323
H -0.917 3.080 0.729
H -2.466 2.999 1.600
H -2.201 2.022 0.138
H -0.168 -0.434 1.915
H 1.578 -2.856 -0.932
H 0.352 -3.057 -2.168
H 1.545 -0.885 -3.622

Rotational constants (GHz): 3.166, 0.316, 0.295